## Effects of one substituent (calculated, gas phase, 298.15 K, machine-learned potential, ±0.02 eV)

### Bond dissociation enthalpy

substituent: molecule; product; bond dissociation enthalpy (eV)
- mercapto: COCCSC(=O)CS; COC[CH]SC(=O)CS + [H]; 4.159
- H: COCCSC(C)=O; COC[CH]SC(C)=O + [H]; 4.150
- methylthio: COCCSC(=O)CSC; COC[CH]SC(=O)CSC + [H]; 4.176
- formyl: COCCSC(=O)CC=O; COC[CH]SC(=O)CC=O + [H]; 4.161
- ethynyl: C#CCC(=O)SCCOC; C#CCC(=O)S[CH]COC + [H]; 4.187
- fluoromethyl: COCCSC(=O)CCF; COC[CH]SC(=O)CCF + [H]; 4.182
- propargyl: C#CCCC(=O)SCCOC; C#CCCC(=O)S[CH]COC + [H]; 4.154

- fluoro: O=C(O)c1ccc2nc(F)[nH]c2c1; O=C(O)c1c[c]c2nc(F)[nH]c2c1 + [H]; 4.996
- methyl: Cc1nc2ccc(C(=O)O)cc2[nH]1; Cc1nc2[c]cc(C(=O)O)cc2[nH]1 + [H]; 4.979
- ethyl: CCc1nc2ccc(C(=O)O)cc2[nH]1; CCc1nc2[c]cc(C(=O)O)cc2[nH]1 + [H]; 4.978
- carbamoyl: NC(=O)c1nc2ccc(C(=O)O)cc2[nH]1; NC(=O)c1nc2[c]cc(C(=O)O)cc2[nH]1 + [H]; 4.986
- aminomethyl: NCc1nc2ccc(C(=O)O)cc2[nH]1; NCc1nc2[c]cc(C(=O)O)cc2[nH]1 + [H]; 4.974
- formyl: O=Cc1nc2ccc(C(=O)O)cc2[nH]1; O=Cc1nc2[c]cc(C(=O)O)cc2[nH]1 + [H]; 4.995
- mercapto: O=C(O)c1ccc2nc(S)[nH]c2c1; O=C(O)c1c[c]c2nc(S)[nH]c2c1 + [H]; 4.988
- methylthio: CSc1nc2ccc(C(=O)O)cc2[nH]1; CSc1nc2[c]cc(C(=O)O)cc2[nH]1 + [H]; 4.982
- methoxy: COc1nc2ccc(C(=O)O)cc2[nH]1; COc1nc2[c]cc(C(=O)O)cc2[nH]1 + [H]; 4.980
- trifluoromethyl: O=C(O)c1ccc2nc(C(F)(F)F)[nH]c2c1; O=C(O)c1c[c]c2nc(C(F)(F)F)[nH]c2c1 + [H]; 5.001
- methylsulfonyl: CS(=O)(=O)c1nc2ccc(C(=O)O)cc2[nH]1; CS(=O)(=O)c1nc2[c]cc(C(=O)O)cc2[nH]1 + [H]; 4.996
- hydroxy: O=C(O)c1ccc2nc(O)[nH]c2c1; O=C(O)c1c[c]c2nc(O)[nH]c2c1 + [H]; 4.984
- chloro: O=C(O)c1ccc2nc(Cl)[nH]c2c1; O=C(O)c1c[c]c2nc(Cl)[nH]c2c1 + [H]; 4.997
- cyano: N#Cc1nc2ccc(C(=O)O)cc2[nH]1; N#Cc1nc2[c]cc(C(=O)O)cc2[nH]1 + [H]; 5.007
- acetyl: CC(=O)c1nc2ccc(C(=O)O)cc2[nH]1; CC(=O)c1nc2[c]cc(C(=O)O)cc2[nH]1 + [H]; 4.989
- vinyl: C=Cc1nc2ccc(C(=O)O)cc2[nH]1; C=Cc1nc2[c]cc(C(=O)O)cc2[nH]1 + [H]; 4.985
- bromo: O=C(O)c1ccc2nc(Br)[nH]c2c1; O=C(O)c1c[c]c2nc(Br)[nH]c2c1 + [H]; 4.997
- ethynyl: C#Cc1nc2ccc(C(=O)O)cc2[nH]1; C#Cc1nc2[c]cc(C(=O)O)cc2[nH]1 + [H]; 4.992
- tert-butyl: CC(C)(C)c1nc2ccc(C(=O)O)cc2[nH]1; CC(C)(C)c1nc2[c]cc(C(=O)O)cc2[nH]1 + [H]; 4.976
- dimethylamino: CN(C)c1nc2ccc(C(=O)O)cc2[nH]1; CN(C)c1nc2[c]cc(C(=O)O)cc2[nH]1 + [H]; 4.977

### Deprotonation enthalpy

substituent: molecule; product; deprotonation enthalpy (eV)
- amino: CS(=O)(=O)COC(=O)C(N)N; CS(=O)(=O)[CH-]OC(=O)C(N)N; 15.543
- mercapto: CS(=O)(=O)COC(=O)C(N)S; CS(=O)(=O)[CH-]OC(=O)C(N)S; 15.480
- acetyl: CC(=O)C(N)C(=O)OCS(C)(=O)=O; CC(=O)C(N)C(=O)O[CH-]S(C)(=O)=O; 15.404
- vinyl: C=CC(N)C(=O)OCS(C)(=O)=O; C=CC(N)C(=O)O[CH-]S(C)(=O)=O; 15.595
- carbamoyl: CS(=O)(=O)COC(=O)C(N)C(N)=O; CS(=O)(=O)[CH-]OC(=O)C(N)C(N)=O; 15.221
- tert-butyl: CC(C)(C)C(N)C(=O)OCS(C)(=O)=O; CC(C)(C)C(N)C(=O)O[CH-]S(C)(=O)=O; 15.608
- methoxycarbonyl: COC(=O)C(N)C(=O)OCS(C)(=O)=O; COC(=O)C(N)C(=O)O[CH-]S(C)(=O)=O; 15.450
- aminomethyl: CS(=O)(=O)COC(=O)C(N)CN; CS(=O)(=O)[CH-]OC(=O)C(N)CN; 15.543
- methylsulfonyl: CS(=O)(=O)COC(=O)C(N)S(C)(=O)=O; CS(=O)(=O)[CH-]OC(=O)C(N)S(C)(=O)=O; 15.443
- cyclopropyl: CS(=O)(=O)COC(=O)C(N)C1CC1; CS(=O)(=O)[CH-]OC(=O)C(N)C1CC1; 15.621
- phenyl: CS(=O)(=O)COC(=O)C(N)c1ccccc1; CS(=O)(=O)[CH-]OC(=O)C(N)c1ccccc1; 15.599
- acetamido: CC(=O)NC(N)C(=O)OCS(C)(=O)=O; CC(=O)NC(N)C(=O)O[CH-]S(C)(=O)=O; 15.328
- trifluoromethyl: CS(=O)(=O)COC(=O)C(N)C(F)(F)F; CS(=O)(=O)[CH-]OC(=O)C(N)C(F)(F)F; 15.393
- H: CS(=O)(=O)COC(=O)CN; CS(=O)(=O)[CH-]OC(=O)CN; 15.671
- acetoxy: CC(=O)OC(N)C(=O)OCS(C)(=O)=O; CC(=O)OC(N)C(=O)O[CH-]S(C)(=O)=O; 15.618
- hydroxymethyl: CS(=O)(=O)COC(=O)C(N)CO; CS(=O)(=O)[CH-]OC(=O)C(N)CO; 15.464
- cyano: CS(=O)(=O)COC(=O)C(N)C#N; CS(=O)(=O)[CH-]OC(=O)C(N)C#N; 15.333
- hydroxy: CS(=O)(=O)COC(=O)C(N)O; CS(=O)(=O)[CH-]OC(=O)C(N)O; 15.517
- methylthio: CSC(N)C(=O)OCS(C)(=O)=O; CSC(N)C(=O)O[CH-]S(C)(=O)=O; 15.544
- fluoro: CS(=O)(=O)COC(=O)C(N)F; CS(=O)(=O)[CH-]OC(=O)C(N)F; 15.507